Computed conformers (gas phase, atoms numbered as in the SMILES, hydrogens last, ±0.4 kJ/mol):

C#CC/C=C/C=C\N:

| conformer | shape | energy above the lowest (kJ/mol) |
| --- | --- | --- |
| 1 | C2-C3-C4-C5 0°; C4-C5-C6-C7 -179°; C6-C7-N8-H16 154° | 0.0 |
| 2 | C2-C3-C4-C5 122°; C4-C5-C6-C7 178°; C6-C7-N8-H16 -23° | 3.4 |
| 3 | C2-C3-C4-C5 123°; C4-C5-C6-C7 -179°; C6-C7-N8-H16 155° | 3.7 |
| 4 | C2-C3-C4-C5 125°; C4-C5-C6-C7 31°; C6-C7-N8-H16 21° | 6.3 |
| 5 | C2-C3-C4-C5 -3°; C4-C5-C6-C7 -31°; C6-C7-N8-H16 -153° | 6.3 |

C#CC/C=C\C=C\N:

| conformer | shape | energy above the lowest (kJ/mol) |
| --- | --- | --- |
| 1 | C2-C3-C4-C5 114°; C4-C5-C6-C7 180°; C6-C7-N8-H16 -152° | 0.0 |
| 2 | C2-C3-C4-C5 119°; C4-C5-C6-C7 179°; C6-C7-N8-H16 152° | 0.2 |
| 3 | C2-C3-C4-C5 99°; C4-C5-C6-C7 -38°; C6-C7-N8-H16 16° | 7.8 |

C#CC/C=C/C=C/N(C)C:

| conformer | shape | energy above the lowest (kJ/mol) |
| --- | --- | --- |
| 1 | C2-C3-C4-C5 0°; C4-C5-C6-C7 179°; C6-C7-N8-C9 -148° | 0.0 |
| 2 | C2-C3-C4-C5 125°; C4-C5-C6-C7 -179°; C6-C7-N8-C9 9° | 1.9 |
| 3 | C2-C3-C4-C5 123°; C4-C5-C6-C7 180°; C6-C7-N8-C9 -148° | 2.0 |
| 4 | C2-C3-C4-C5 -1°; C4-C5-C6-C7 33°; C6-C7-N8-C9 -145° | 11.5 |
| 5 | C2-C3-C4-C5 124°; C4-C5-C6-C7 -33°; C6-C7-N8-C9 146° | 12.9 |

C#CC/C=C\C=C/N(C)C:

| conformer | shape | energy above the lowest (kJ/mol) |
| --- | --- | --- |
| 1 | C2-C3-C4-C5 136°; C4-C5-C6-C7 -171°; C6-C7-N8-C9 -4° | 0.0 |
| 2 | C2-C3-C4-C5 147°; C4-C5-C6-C7 180°; C6-C7-N8-C9 151° | 0.5 |
| 3 | C2-C3-C4-C5 -113°; C4-C5-C6-C7 -175°; C6-C7-N8-C9 175° | 3.8 |

C#CC/C=C/C=C/c1ccc(Cl)cc1:

| conformer | shape | energy above the lowest (kJ/mol) |
| --- | --- | --- |
| 1 | C2-C3-C4-C5 0°; C4-C5-C6-C7 180°; C6-C7-C8-C9 4° | 0.0 |
| 2 | C2-C3-C4-C5 123°; C4-C5-C6-C7 -180°; C6-C7-C8-C9 7° | 2.7 |
| 3 | C2-C3-C4-C5 -1°; C4-C5-C6-C7 33°; C6-C7-C8-C9 -167° | 13.3 |

C#CC/C=C\C=C/c1ccc(Cl)cc1:

| conformer | shape | energy above the lowest (kJ/mol) |
| --- | --- | --- |
| 1 | C2-C3-C4-C5 122°; C4-C5-C6-C7 169°; C6-C7-C8-C9 -38° | 0.0 |
| 2 | C2-C3-C4-C5 125°; C4-C5-C6-C7 -173°; C6-C7-C8-C9 39° | 0.4 |
| 3 | C2-C3-C4-C5 119°; C4-C5-C6-C7 -57°; C6-C7-C8-C9 140° | 6.4 |
| 4 | C2-C3-C4-C5 -140°; C4-C5-C6-C7 -51°; C6-C7-C8-C9 146° | 6.4 |